Geometry of O/C(=C\C1CCC1)CS, C7H12OS, calculated (isolated molecules, Å, at the energy minimum):

21
O/C(=C\C1CCC1)CS C7H12OS
O -0.239 -0.390 -2.287
C 0.531 0.413 -1.495
C 0.357 0.447 -0.170
C -0.634 -0.364 0.579
C -1.670 0.359 1.478
C -1.539 -0.802 2.486
C -0.173 -1.129 1.846
C 1.512 1.281 -2.214
S 2.535 0.351 -3.401
H 0.257 -0.552 -3.100
H 0.972 1.141 0.392
H -1.148 -1.045 -0.098
H -2.647 0.574 1.052
H -1.245 1.278 1.883
H -1.563 -0.564 3.547
H -2.267 -1.585 2.280
H 0.115 -2.171 1.732
H 0.632 -0.587 2.345
H 0.990 2.008 -2.839
H 2.142 1.817 -1.511
H 3.083 -0.479 -2.505

Rotational constants (GHz): 4.234, 0.514, 0.507